Effects of one substituent, computed (gas phase, 298.15 K, ±0.6 kcal/mol):

Bond dissociation enthalpy:

substituent	molecule	product	bond dissociation enthalpy (kcal/mol)
tert-butyl	CC(C)(C)c1ncccc1Cc1ccccc1	CC(C)(C)c1n[c]ccc1Cc1ccccc1 + [H]	106.3
carboxymethyl	O=C(O)Cc1ncccc1Cc1ccccc1	O=C(O)Cc1n[c]ccc1Cc1ccccc1 + [H]	108.4
azido	[N-]=[N+]=Nc1ncccc1Cc1ccccc1	[N-]=[N+]=Nc1n[c]ccc1Cc1ccccc1 + [H]	108.8
hydroxy	Oc1ncccc1Cc1ccccc1	Oc1n[c]ccc1Cc1ccccc1 + [H]	108.9
sulfooxy	O=S(=O)(O)Oc1ncccc1Cc1ccccc1	O=S(=O)(O)Oc1n[c]ccc1Cc1ccccc1 + [H]	111.1

Proton affinity:

substituent	molecule	product	proton affinity (kcal/mol)
methylsulfonyl	CCN1CCC(S(C)(=O)=O)C1	CC[NH+]1CCC(S(C)(=O)=O)C1	232.5
hydroxy	CCN1CCC(O)C1	CC[NH+]1CCC(O)C1	233.5
methyl	CCN1CCC(C)C1	CC[NH+]1CCC(C)C1	233.7
ethyl	CCC1CCN(CC)C1	CCC1CC[NH+](CC)C1	234.1
methoxy	CCN1CCC(OC)C1	CC[NH+]1CCC(OC)C1	236.1